## Computed acidities (gas phase, 298.15 K, ±0.02 eV)

### C=CC(C=O)CC(=O)O

ion formed	atom	deprotonation enthalpy (eV)
C=C[C-](C=O)CC(=O)O	C	14.375
C=CC(C=O)CC(=O)[O-]	O	14.645
C=CC(C=O)[CH-]C(=O)O	C	15.490

### O=C(O)CC(=O)OC(=O)O

ion formed	atom	deprotonation enthalpy (eV)
O=C([O-])CC(=O)OC(=O)O	O	14.053
O=C(O)[CH-]C(=O)OC(=O)O	C	14.077

### O=C(O)c1nccc(Cl)n1

ion formed	atom	deprotonation enthalpy (eV)
O=C([O-])c1nccc(Cl)n1	O	14.692

### CC(CN)CC(F)(F)F

ion formed	atom	deprotonation enthalpy (eV)
CC(C[NH-])CC(F)(F)F	N	16.768